Geometry, calculated (gas phase, Å, at the energy minimum)

52
C13H28N4O4S3
O 2.6010 -0.4017 1.0037
C 0.2257 -0.4094 1.3918
H 1.7150 -1.1389 2.7231
N -1.4505 0.7449 -0.0593
H -3.9915 2.4225 0.7565
N -0.1793 2.1888 -3.8320
N 0.0249 -1.6772 0.7286
H -1.1734 2.2642 -3.9960
H -1.4158 -4.5363 0.6545
H 3.7569 -1.9142 3.0487
H -2.0213 -3.4577 -0.6087
C -1.1834 -3.6590 0.0568
H -0.0839 3.1606 -0.5421
H 1.7085 0.6276 2.5520
H 3.0099 -0.5764 -2.9952
C -0.1701 2.3333 -1.2557
H -0.4576 -0.4175 2.2431
H 1.7020 1.5770 -0.3791
C -1.5787 1.7512 -1.1204
O -4.7852 0.6221 -0.6276
H -0.2489 3.9094 -2.7005
H 1.2783 3.0754 -2.6429
H -2.3031 2.5251 -0.8534
C -1.0420 -2.4725 0.9673
H 3.3280 0.2050 -1.4322
H 5.3892 -1.6229 2.4622
C 0.1968 2.9162 -2.6284
C 0.7175 1.2204 -0.6742
N -4.6680 -1.1692 1.0765
H 4.2327 -2.4963 1.4493
H -1.9158 1.2674 -2.0383
H -0.0588 1.6765 1.2464
H -0.2901 -3.8410 -0.5362
H -2.2649 -0.2026 1.5603
S -3.2371 1.9336 1.7486
H 2.7544 1.1663 -2.8277
H 4.0086 0.4535 2.2456
S -3.8841 -0.3476 -0.0894
O -3.2612 -1.3128 -0.9336
C 3.9203 -0.3705 1.5284
C 2.6917 0.2094 -2.3142
O -1.8566 -2.2482 1.8637
H 0.0291 1.2046 -3.7273
H 0.5692 -1.8373 -0.1041
C -2.5494 0.5198 0.7987
H -5.1365 -0.5530 1.7271
S 0.9946 -0.1646 -1.8368
H -4.0411 -1.8297 1.5300
C 4.3434 -1.6813 2.1621
C 1.6117 -0.3202 2.0062
C -0.1257 0.8259 0.5438
H 4.5648 -0.1430 0.6801

Structure: CCOC[C@H](NC(C)=O)[C@H]1[C@@H](SC)[C@@H](CN)CN1[C@@H](S)S(N)(=O)=O

25
C10H12O3
H 1.3796 3.6039 2.0571
C 1.3262 1.4885 1.7075
O -0.6978 -1.9223 -0.3901
H -2.0107 -1.8873 -4.0484
O 1.3954 -1.1205 -0.1348
H -1.4708 -0.4142 1.6368
O -0.2371 -2.1817 -3.1368
H 1.6514 -2.1429 -2.4389
C -1.3749 -1.3638 -3.3416
H -1.9192 -1.2018 -2.4118
H -1.0816 -0.3997 -3.7680
H 2.3992 1.3998 1.5964
C -1.4271 1.7067 1.9989
C 1.1575 -0.9753 1.2849
C 0.5285 0.3507 1.5914
C -0.8527 0.4670 1.7387
H -2.4987 1.7897 2.1123
H 0.9218 -0.5470 -2.6200
C 0.7235 -1.5849 -2.3255
C -0.6256 2.8374 2.1116
H 2.1450 -1.0535 1.7306
H -1.0732 3.7995 2.3168
H 0.5318 -1.7985 1.6202
C 0.7535 2.7278 1.9656
C 0.3562 -1.5779 -0.8530

Structure: COCC(=O)OCc1ccccc1

28
C13H11N3O
H -0.4945 2.5740 4.1887
C -2.6955 -0.4826 -2.2653
C -0.7149 2.0936 3.2473
N 4.6294 -2.6566 -2.1727
H 5.9600 -2.1553 -0.7089
C 1.9001 -0.5366 0.0799
H -2.7705 2.7030 3.2193
H 1.2771 1.3280 2.9715
N 3.3683 -2.5640 -2.6082
H -3.4962 -0.1639 -0.2872
H -1.9598 -0.0343 -2.9295
C 0.0041 0.7750 1.3504
H -2.4144 -1.5173 -2.0815
H 1.4896 -1.8251 -2.2527
C -1.2921 0.8533 0.8044
N 4.1190 -1.3510 -0.2330
C -2.2855 1.5498 1.4871
C 1.0207 0.0637 0.6563
H -3.0447 1.3244 -1.1389
C 4.9319 -2.0561 -1.0275
C 2.5019 -1.8840 -1.8788
C -1.9899 2.1642 2.7013
H -3.2835 1.6196 1.0846
C 0.2767 1.3991 2.5694
H -3.6656 -0.4675 -2.7589
C 2.8663 -1.2611 -0.6710
O -1.4717 0.2262 -0.3782
C -2.7667 0.2816 -0.9678

Structure: CCOc1ccccc1C#Cc1cnncn1

24
C7H14O3
C -3.3352 -0.3724 0.4462
H -3.2035 -0.3148 1.5292
H 0.5888 -2.0623 -0.0751
C 0.0979 0.6362 -0.4624
H 1.5239 1.0341 1.8488
C 1.4050 -1.4907 -0.5140
H 2.4592 -0.4618 1.7957
H -3.2401 -1.4208 0.1563
C 1.5222 0.0037 1.4894
O -2.4179 1.3501 -0.9309
H 3.4879 0.2912 -0.3941
H 1.3129 -1.5394 -1.6001
H -0.0113 0.6228 -1.5471
O -4.5810 0.1392 0.0638
H 2.3446 -1.9669 -0.2334
H 2.5338 1.7741 -0.3544
H 0.7040 -0.5266 1.9737
C -2.2191 0.4064 -0.2050
H -4.3940 0.8929 -0.5094
C 2.5317 0.7317 -0.6758
H 0.0658 1.6733 -0.1267
O -1.0193 -0.0667 0.1192
H 2.4583 0.7098 -1.7639
C 1.3854 -0.0433 -0.0300

Structure: CC(C)(C)COC(=O)CO